Electron affinities of radicals, computed (isolated molecules, 298.15 K, ±0.02 eV)

radical	anion	electron affinity (eV)
[CH2]C(=O)c1c[nH]c(CN)n1	[CH2-]C(=O)c1c[nH]c(CN)n1	1.683
CC(=O)C1=C[N]C(CN)=N1	CC(=O)c1c[n-]c(CN)n1	3.214